Calculated reaction enthalpies from bond strengths (isolated molecules, 298.15 K, bond dissociation enthalpies in kJ/mol, machine-learned potential, ±2 kJ/mol)

C=CCCC(C)SC + S -> CSC(C)CCS + C=C: ΔH 23.9 kJ/mol
  broken: C-C in C=CCCC(C)SC 421.4, S-H in S 380.5
  formed: C-S in CSC(C)CCS 315.9, C-H in C=C 462.1

CC(=O)C(C)CCC#N + S -> CC(=O)C(C)CS + CC#N: ΔH 14.5 kJ/mol
  broken: C-C in CC(=O)C(C)CCC#N 357.3, S-H in S 380.5
  formed: C-S in CC(=O)C(C)CS 320.2, C-H in CC#N 403.1